Reaction enthalpies from bond strengths (calculated, isolated molecules, 298.15 K, bond dissociation enthalpies in kJ/mol, from a machine-learned potential, ±2 kJ/mol)

C1CC(C2CS2)C1 + CCl -> C + ClC1CC(C2CS2)C1; broken H-C in C1CC(C2CS2)C1 419.1, C-Cl in CCl 349.7; formed H-C in C 438.0, C-Cl in ClC1CC(C2CS2)C1 363.5; ΔH 768.8 - 801.5 = -32.7 kJ/mol

C=CPC[Si](C)(C)C + S -> C[Si](C)(C)CPS + C=C; broken P-C in C=CPC[Si](C)(C)C 339.5, S-H in S 380.5; formed P-S in C[Si](C)(C)CPS 284.4, C-H in C=C 462.1; ΔH 720.0 - 746.5 = -26.5 kJ/mol

CS(=O)(=O)CC(=O)c1cccc(C(N)=O)c1 + Cl -> NCl + CS(=O)(=O)CC(=O)c1cccc(C=O)c1; broken N-C in CS(=O)(=O)CC(=O)c1cccc(C(N)=O)c1 419.9, Cl-H in Cl 431.1; formed N-Cl in NCl 256.4, C-H in CS(=O)(=O)CC(=O)c1cccc(C=O)c1 382.5; ΔH 851.0 - 638.9 = 212.1 kJ/mol

COCCCCC1CC1 + OO -> COCCO + OCCC1CC1; broken C-C in COCCCCC1CC1 375.9, O-O in OO 209.5; formed C-O in COCCO 402.3, C-O in OCCC1CC1 395.8; ΔH 585.4 - 798.1 = -212.7 kJ/mol